# Bond lengths and angles of C#Cc1cc(N)cc(Br)c1 (calculated, isolated molecules, atoms numbered as in the SMILES, hydrogens last)

bond    length (Å)
C1#C2   1.207
C2-C3   1.431
C3:C4   1.394
C4:C5   1.395
C5-N6   1.392
C5:C7   1.397
C7:C8   1.386
C8-Br9  1.889
C8:C10  1.385
C10:C3  1.398

angle       value (degrees)
C1-C2-C3    179.8
C2-C3-C4    119.8
C2-C3-C10   119.7
C4-C3-C10   120.5
C3-C4-C5    120.5
C4-C5-N6    120.5
C4-C5-C7    119.3
N6-C5-C7    120.1
C5-C7-C8    119.3
C7-C8-Br9   118.6
C7-C8-C10   122.4
Br9-C8-C10  119.0
C8-C10-C3   118.0